## Computed conformers (gas phase, atoms numbered as in the SMILES, hydrogens last, ±0.004 eV)

### O=Cc1cc([N+](=O)[O-])cc(Sc2cccc(OC(F)(F)F)c2)n1

conformer,shape,relative energy (eV)
1,O1-C2-C3-C4 -1°; C4-C5-N6-O7 0°; C9-C10-S11-C12 -178°; C10-S11-C12-C13 -92°; C15-C16-O17-C18 -91°,0.000
2,O1-C2-C3-C4 1°; C4-C5-N6-O7 1°; C9-C10-S11-C12 -179°; C10-S11-C12-C13 114°; C15-C16-O17-C18 -160°,0.002
3,O1-C2-C3-C4 1°; C4-C5-N6-O7 180°; C9-C10-S11-C12 -179°; C10-S11-C12-C13 98°; C15-C16-O17-C18 -177°,0.006
4,O1-C2-C3-C4 1°; C4-C5-N6-O7 -179°; C9-C10-S11-C12 177°; C10-S11-C12-C13 92°; C15-C16-O17-C18 176°,0.010
5,O1-C2-C3-C4 0°; C4-C5-N6-O7 -179°; C9-C10-S11-C12 -177°; C10-S11-C12-C13 -95°; C15-C16-O17-C18 -1°,0.015

### CC(C)(C)C[C@@H](CN)[N+](=O)[O-]

conformer,shape,relative energy (eV)
1,C1-C2-C5-C6 -56°; C2-C5-C6-C7 169°; C5-C6-C7-N8 175°; C6-C7-N8-H26 -67°; C5-C6-N9-O10 -55°,0.000
2,C1-C2-C5-C6 179°; C2-C5-C6-C7 163°; C5-C6-C7-N8 53°; C6-C7-N8-H26 -63°; C5-C6-N9-O10 139°,0.031
3,C1-C2-C5-C6 -48°; C2-C5-C6-C7 175°; C5-C6-C7-N8 176°; C6-C7-N8-H26 162°; C5-C6-N9-O10 -69°,0.032
4,C1-C2-C5-C6 63°; C2-C5-C6-C7 165°; C5-C6-C7-N8 -71°; C6-C7-N8-H26 -80°; C5-C6-N9-O10 132°,0.046
5,C1-C2-C5-C6 -180°; C2-C5-C6-C7 165°; C5-C6-C7-N8 -70°; C6-C7-N8-H26 -58°; C5-C6-N9-O10 135°,0.064

### CC(C)(C)c1cccc(OC(=O)c2cc(N)cnc2N)c1

conformer,shape,relative energy (eV)
1,C1-C2-C5-C6 60°; C8-C9-O10-C11 118°; C9-O10-C11-O12 -1°; O10-C11-C13-C14 2°; C14-C15-N16-H35 -157°; hydrogen bond N20-H···O12 1.98 Å,0.000
2,C1-C2-C5-C6 60°; C8-C9-O10-C11 -112°; C9-O10-C11-O12 2°; O10-C11-C13-C14 -1°; C14-C15-N16-H35 154°; hydrogen bond N20-H···O12 1.98 Å,0.001
3,C1-C2-C5-C6 1°; C8-C9-O10-C11 98°; C9-O10-C11-O12 0°; O10-C11-C13-C14 -4°; C14-C15-N16-H35 -27°; hydrogen bond N20-H···O12 1.98 Å,0.008
4,C1-C2-C5-C6 -179°; C8-C9-O10-C11 75°; C9-O10-C11-O12 0°; O10-C11-C13-C14 3°; C14-C15-N16-H35 156°; hydrogen bond N20-H···O12 1.99 Å,0.009

### CC(C)(C)[C@@]1(C)CCCN1

conformer,shape,relative energy (eV)
1,C1-C2-C5-C6 53°,0.000
2,C1-C2-C5-C6 -176°,0.066

### N[C@@H](CC1CC1)c1ccco1

conformer,shape,relative energy (eV)
1,H12-N1-C2-C3 -63°; N1-C2-C3-C4 -173°; C2-C3-C4-C5 -86°; N1-C2-C7-C8 118°,0.000
2,H12-N1-C2-C3 -63°; N1-C2-C3-C4 -176°; C2-C3-C4-C5 152°; N1-C2-C7-C8 116°,0.000
3,H12-N1-C2-C3 -61°; N1-C2-C3-C4 63°; C2-C3-C4-C5 -89°; N1-C2-C7-C8 -6°,0.012
4,H12-N1-C2-C3 49°; N1-C2-C3-C4 -175°; C2-C3-C4-C5 -86°; N1-C2-C7-C8 118°,0.052
5,H12-N1-C2-C3 179°; N1-C2-C3-C4 -177°; C2-C3-C4-C5 153°; N1-C2-C7-C8 114°,0.061

### C[C@@H](O[C@@]12CCO[C@@H]1SCN2)C(=O)[C@]1(CCO)CCCCO1

conformer,shape,relative energy (eV)
1,C1-C2-O3-C4 -141°; C2-O3-C4-C5 -167°; C1-C2-C12-O13 -100°; C2-C12-C14-C15 -138°; C12-C14-C15-C16 68°; C12 on C14 equatorial; C15 on C14 axial,0.000
2,C1-C2-O3-C4 -69°; C2-O3-C4-C5 89°; C1-C2-C12-O13 39°; C2-C12-C14-C15 73°; C12-C14-C15-C16 62°; C12 on C14 axial; C15 on C14 equatorial,0.068
3,C1-C2-O3-C4 -149°; C2-O3-C4-C5 61°; C1-C2-C12-O13 -99°; C2-C12-C14-C15 -92°; C12-C14-C15-C16 -38°; C12 on C14 axial; C15 on C14 equatorial; hydrogen bond O17-H···O13 2.11 Å,0.078
4,C1-C2-O3-C4 -153°; C2-O3-C4-C5 67°; C1-C2-C12-O13 -99°; C2-C12-C14-C15 -144°; C12-C14-C15-C16 69°; hydrogen bond N11-H···O13 2.18 Å,0.083
5,C1-C2-O3-C4 -56°; C2-O3-C4-C5 -153°; C1-C2-C12-O13 -38°; C2-C12-C14-C15 -114°; C12-C14-C15-C16 76°; C12 on C14 axial; C15 on C14 equatorial,0.179